Deprotonation enthalpies (computed, gas phase, 298.15 K, ±0.5 kcal/mol)

Cc1cc(C=NO)nc2noc(C#N)c12:

ion formed: atom; deprotonation enthalpy (kcal/mol)
- Cc1cc(C=N[O-])nc2noc(C#N)c12: O; 331.2

CS(=O)CC=S:

- CS(=O)[CH-]C=S: C; 328.3

CC(C)(C)c1ccc2nc(C(C)(C)C)[nH]c2c1:

- CC(C)(C)c1ccc2nc(C(C)(C)C)[n-]c2c1: N; 340.3

CC(=O)OC(C)OS(C)(=O)=O:

- [CH2-]C(=O)OC(C)OS(C)(=O)=O: C; 352.5
- [CH2-]S(=O)(=O)OC(C)OC(C)=O: C; 358.9

CC(=O)c1ccc(C)[nH]1:

- [CH2-]C(=O)c1ccc(C)[nH]1: C; 364.6

COC(=O)C(CO)OP(=O)(O)O:

- COC(=O)C(CO)OP(=O)([O-])O: O; 325.2

C=CC1CC(C#N)OC1=O:

- C=C[C-]1CC(C#N)OC1=O: C; 339.4
- C=CC1C[C-](C#N)OC1=O: C; 359.9

CC(=O)Nc1ccc([N+](=O)[O-])cn1:

- CC(=O)[N-]c1ccc([N+](=O)[O-])cn1: N; 336.3
- [CH2-]C(=O)Nc1ccc([N+](=O)[O-])cn1: C; 351.3

COC(=O)c1cccc(NC(=O)c2cccnn2)c1:

- COC(=O)c1cccc([N-]C(=O)c2cccnn2)c1: N; 344.2